Acidities, calculated (gas phase, 298.15 K, ±0.02 eV)

CC(=O)CC(OC(C)=O)C(C)(C)C:

ion formed: atom | deprotonation enthalpy (eV)
CC(=O)[CH-]C(OC(C)=O)C(C)(C)C: C | 15.320
[CH2-]C(=O)CC(OC(C)=O)C(C)(C)C: C | 15.713
[CH2-]C(=O)OC(CC(C)=O)C(C)(C)C: C | 15.715

COC(=O)C(O)C(C)O:

COC(=O)C([O-])C(C)O: O | 15.521
COC(=O)C(O)C(C)[O-]: O | 15.521
COC(=O)[C-](O)C(C)O: C | 15.886

CC(C)C1CC1(OCC(C)(C)C#N)C(=O)Nc1ccoc1:

CC(C)C1CC1(OCC(C)(C)C#N)C(=O)[N-]c1ccoc1: N | 14.853

CCN1CCC(NC(C)=O)CC1=O:

CCN1CCC([N-]C(C)=O)CC1=O: N | 15.234
CCN1CCC(NC(C)=O)[CH-]C1=O: C | 15.874
[CH2-]C(=O)NC1CCN(CC)C(=O)C1: C | 16.058

N#CC(N)(CS)C(=O)O:

N#CC(N)(CS)C(=O)[O-]: O | 13.936
N#CC(N)(C[S-])C(=O)O: S | 14.266

C=CCOC(C=C)CC(=O)O:

C=CCOC(C=C)CC(=O)[O-]: O | 14.764
C=CCOC(C=C)[CH-]C(=O)O: C | 15.644

O=CC1CCN(Br)C(=O)C1:

O=C[C-]1CCN(Br)C(=O)C1: C | 15.138
O=CC1[CH-]C(=O)N(Br)CC1: C | 15.380

NC(=O)c1cccc2ccc3ccccc3c12:

[NH-]C(=O)c1cccc2ccc3ccccc3c12: N | 15.254